## Enthalpies of homolysis of O=C(O)N1CC(c2ccccc2)CC1=O (computed, gas phase, 298.15 K, machine-learned potential, ±3 kJ/mol)

| bond | radicals formed | enthalpy of homolysis (kJ/mol) |
| --- | --- | --- |
| C-O | O=[C]N1CC(c2ccccc2)CC1=O + [OH] | 476 |
| C-N | O=[C]O + O=C1CC(c2ccccc2)C[N]1 | 447 |
| C-C | O=C(O)N1C[CH]CC1=O + [c]1ccccc1 | 421 |
| O-H | [O]C(=O)N1CC(c2ccccc2)CC1=O + [H] | 482 |
| C-H | O=C(O)N1[CH]C(c2ccccc2)CC1=O + [H] | 401 |
| C-H | O=C(O)N1C[C](c2ccccc2)CC1=O + [H] | 355 |
| C-H | O=C(O)N1CC(c2[c]cccc2)CC1=O + [H] | 469 |
| C-H | O=C(O)N1CC(c2c[c]ccc2)CC1=O + [H] | 473 |
| C-H | O=C(O)N1CC(c2cc[c]cc2)CC1=O + [H] | 474 |
| C-H | O=C(O)N1CC(c2ccccc2)[CH]C1=O + [H] | 395 |